**Conformers (computed, isolated molecules, atoms numbered as in the SMILES, hydrogens last, ±0.004 eV)**

C#CCC(=S)Cc1ccc(OC)cc1:

conformer  shape                                                                      relative energy (eV)
1          C2-C3-C4-S5 131°; C3-C4-C6-C7 -63°; C4-C6-C7-C8 -75°; C9-C10-O11-C12 179°  0.000
2          C2-C3-C4-S5 -130°; C3-C4-C6-C7 64°; C4-C6-C7-C8 76°; C9-C10-O11-C12 -1°    0.002

C#CCC(=S)OC(F)(F)F:

conformer  shape                                                   relative energy (eV)
1          C2-C3-C4-S5 -115°; C3-C4-O6-C7 -176°; C4-O6-C7-F8 -63°  0.000
2          C2-C3-C4-S5 101°; C3-C4-O6-C7 -31°; C4-O6-C7-F8 71°     0.192

13
C#CCC(=S)OC(F)(F)F conformer 1, 0.000 eV
C 1.816 0.030 -2.234
C 0.762 -0.344 -1.790
C -0.505 -0.807 -1.226
C -0.508 -0.696 0.280
S -0.591 -1.933 1.305
O -0.437 0.635 0.590
C -0.342 1.067 1.890
F -1.410 0.750 2.600
F 0.734 0.599 2.493
F -0.255 2.382 1.827
H 2.744 0.360 -2.630
H -0.685 -1.845 -1.491
H -1.323 -0.198 -1.615

13
C#CCC(=S)OC(F)(F)F conformer 2, 0.192 eV
C -2.154 -1.613 -0.146
C -1.554 -0.622 0.181
C -0.832 0.596 0.544
C -0.022 1.107 -0.629
S -0.474 2.328 -1.570
O 1.128 0.423 -0.967
C 1.878 -0.220 -0.030
F 1.289 -1.306 0.451
F 3.001 -0.575 -0.615
F 2.162 0.577 0.999
H -2.684 -2.488 -0.429
H -0.200 0.412 1.411
H -1.539 1.381 0.802

C#CCC(=S)c1ccc(Cl)cc1:

conformer  shape                               relative energy (eV)
1          C2-C3-C4-S5 115°; C3-C4-C6-C7 -5°   0.000
2          C2-C3-C4-S5 119°; C3-C4-C6-C7 -10°  0.000

19
C#CCC(=S)c1ccc(Cl)cc1 conformer 1, 0.000 eV
C 1.161 1.816 -2.691
C 1.648 1.028 -1.920
C 2.224 0.051 -0.997
C 1.231 -1.034 -0.609
S 1.520 -2.570 -1.069
C 0.056 -0.629 0.187
C -0.082 0.682 0.659
C -1.180 1.057 1.422
C -2.155 0.115 1.713
Cl -3.530 0.574 2.652
C -2.048 -1.194 1.254
C -0.947 -1.557 0.498
H 0.737 2.509 -3.373
H 2.576 0.560 -0.097
H 3.083 -0.428 -1.461
H 0.659 1.432 0.427
H -1.283 2.069 1.782
H -2.820 -1.911 1.489
H -0.850 -2.569 0.135

19
C#CCC(=S)c1ccc(Cl)cc1 conformer 2, 0.000 eV
C 0.791 -0.021 -3.308
C 0.872 0.799 -2.429
C 0.995 1.782 -1.353
C 1.306 1.139 -0.010
S 2.696 1.523 0.748
C 0.307 0.209 0.550
C -0.968 0.090 -0.017
C -1.916 -0.766 0.527
C -1.583 -1.524 1.640
Cl -2.753 -2.600 2.316
C -0.321 -1.436 2.217
C 0.611 -0.571 1.672
H 0.724 -0.741 -4.085
H 0.067 2.354 -1.272
H 1.793 2.482 -1.584
H -1.238 0.661 -0.892
H -2.900 -0.850 0.091
H -0.079 -2.041 3.078
H 1.596 -0.490 2.110

C#CCC(=S)c1ccncc1:

conformer  shape                               relative energy (eV)
1          C2-C3-C4-S5 119°; C3-C4-C6-C7 -11°  0.000
2          C2-C3-C4-S5 120°; C3-C4-C6-C7 -15°  0.000

18
C#CCC(=S)c1ccncc1 conformer 1, 0.000 eV
C -2.284 -0.874 -2.134
C -1.092 -0.705 -2.141
C 0.359 -0.521 -2.134
C 0.984 -0.887 -0.799
S 2.086 -2.080 -0.726
C 0.570 -0.100 0.385
C -0.174 1.074 0.260
C -0.509 1.789 1.405
N -0.173 1.417 2.639
C 0.531 0.285 2.754
C 0.923 -0.495 1.678
H -3.335 -1.024 -2.131
H 0.815 -1.138 -2.904
H 0.595 0.521 -2.364
H -0.502 1.441 -0.701
H -1.079 2.705 1.321
H 0.792 -0.010 3.761
H 1.494 -1.398 1.830

18
C#CCC(=S)c1ccncc1 conformer 2, 0.000 eV
C 3.143 0.555 0.371
C 2.119 1.117 0.664
C 0.867 1.770 1.046
C -0.237 0.768 1.332
S -0.936 0.727 2.799
C -0.647 -0.125 0.223
C -0.290 0.144 -1.100
C -0.727 -0.711 -2.105
N -1.461 -1.802 -1.886
C -1.787 -2.062 -0.615
C -1.415 -1.266 0.457
H 4.048 0.062 0.116
H 1.019 2.374 1.937
H 0.544 2.440 0.246
H 0.316 0.997 -1.364
H -0.468 -0.510 -3.136
H -2.375 -2.955 -0.450
H -1.713 -1.521 1.463

C#CCCC(=S)CC:

conformer  shape                                                 relative energy (eV)
1          C2-C3-C4-C5 69°; C3-C4-C5-S6 26°; C4-C5-C7-C8 85°     0.000
2          C2-C3-C4-C5 63°; C3-C4-C5-S6 74°; C4-C5-C7-C8 -76°    0.008
3          C2-C3-C4-C5 177°; C3-C4-C5-S6 91°; C4-C5-C7-C8 -83°   0.023
4          C2-C3-C4-C5 179°; C3-C4-C5-S6 66°; C4-C5-C7-C8 67°    0.026
5          C2-C3-C4-C5 -57°; C3-C4-C5-S6 132°; C4-C5-C7-C8 -59°  0.037

18
C#CCCC(=S)CC conformer 1, 0.000 eV
C 1.641 1.957 1.597
C 1.088 1.963 0.527
C 0.426 1.923 -0.776
C 0.031 0.501 -1.162
C -1.069 -0.119 -0.334
S -2.207 0.745 0.433
C -1.019 -1.618 -0.255
C -0.066 -2.049 0.864
H 2.120 1.967 2.544
H -0.461 2.555 -0.748
H 1.100 2.327 -1.532
H 0.907 -0.149 -1.126
H -0.318 0.489 -2.199
H -0.667 -2.017 -1.210
H -2.016 -2.006 -0.061
H 0.933 -1.638 0.717
H 0.013 -3.134 0.898
H -0.438 -1.695 1.823

18
C#CCCC(=S)CC conformer 2, 0.008 eV
C -1.783 1.883 1.571
C -1.893 0.806 1.042
C -2.005 -0.493 0.381
C -0.806 -0.802 -0.531
C 0.475 -0.895 0.264
S 0.786 -2.182 1.203
C 1.425 0.258 0.128
C 2.165 0.197 -1.211
H -1.698 2.827 2.049
H -2.081 -1.279 1.132
H -2.918 -0.513 -0.213
H -0.724 -0.024 -1.291
H -0.994 -1.755 -1.023
H 2.138 0.236 0.949
H 0.849 1.185 0.189
H 2.770 -0.706 -1.267
H 2.821 1.059 -1.317
H 1.473 0.197 -2.052

18
C#CCCC(=S)CC conformer 3, 0.023 eV
C -3.310 -1.889 0.958
C -2.519 -1.307 0.259
C -1.546 -0.580 -0.550
C -0.688 0.365 0.310
C 0.347 1.037 -0.551
S 0.060 2.460 -1.278
C 1.650 0.303 -0.700
C 2.562 0.586 0.497
H -4.013 -2.405 1.563
H -2.062 0.008 -1.309
H -0.908 -1.294 -1.074
H -1.335 1.108 0.770
H -0.205 -0.217 1.097
H 2.139 0.617 -1.619
H 1.452 -0.770 -0.759
H 3.483 0.013 0.416
H 2.079 0.319 1.437
H 2.814 1.645 0.532

18
C#CCCC(=S)CC conformer 4, 0.026 eV
C 1.099 -0.666 -3.581
C 1.150 -0.467 -2.393
C 1.179 -0.202 -0.958
C 0.091 0.803 -0.548
C 0.104 1.057 0.941
S 1.355 1.803 1.658
C -1.078 0.543 1.711
C -1.124 -0.987 1.706
H 1.070 -0.849 -4.626
H 1.043 -1.138 -0.413
H 2.151 0.199 -0.671
H 0.275 1.742 -1.068
H -0.884 0.428 -0.862
H -1.033 0.916 2.731
H -1.986 0.932 1.241
H -1.991 -1.337 2.262
H -1.193 -1.385 0.694
H -0.230 -1.394 2.175

C#CCCC(=S)Cc1ccccc1:

conformer  shape                                                                 relative energy (eV)
1          C2-C3-C4-C5 180°; C3-C4-C5-S6 5°; C4-C5-C7-C8 72°; C5-C7-C8-C9 -110°  0.000
2          C2-C3-C4-C5 180°; C3-C4-C5-S6 73°; C4-C5-C7-C8 63°; C5-C7-C8-C9 74°   0.018
3          C2-C3-C4-C5 64°; C3-C4-C5-S6 77°; C4-C5-C7-C8 -67°; C5-C7-C8-C9 -69°  0.019
4          C2-C3-C4-C5 56°; C3-C4-C5-S6 -133°; C4-C5-C7-C8 58°; C5-C7-C8-C9 58°  0.039